Vibrations (calculated, gas phase, harmonic):

CC(=O)N[C@H]1CN(Br)CCO1, C6H11BrN2O2

Harmonic vibrations (cm^-1): 34, 38, 60, 78, 125, 191, 254, 289, 332, 355, 374, 381, 489, 492, 524, 541, 612, 633, 696, 848, 891, 908, 977, 997, 1010, 1060, 1062, 1085, 1132, 1156, 1163, 1198, 1256, 1261, 1307, 1311, 1337, 1364, 1383, 1404, 1413, 1427, 1463, 1473, 1480, 1492, 1503, 1542, 1745, 3026, 3031, 3041, 3045, 3060, 3118, 3120, 3137, 3146, 3149, 3652
Zero-point energy: 4.877 eV
Entropy at 298.15 K (vibrations below 60 cm^-1 counted as 60): 456.1 J/(mol K)
Rotational constants (GHz): 1.394, 0.464, 0.379

CC(C)CCCF, C6H13F

Harmonic vibrations (cm^-1): 46, 88, 135, 200, 230, 257, 281, 373, 397, 440, 517, 768, 828, 900, 915, 931, 975, 979, 1032, 1087, 1102, 1166, 1184, 1205, 1246, 1272, 1319, 1331, 1368, 1379, 1407, 1414, 1424, 1428, 1478, 1493, 1498, 1504, 1512, 1519, 1522, 3006, 3016, 3026, 3030, 3030, 3052, 3063, 3090, 3098, 3103, 3109, 3110, 3118
Zero-point energy: 4.959 eV
Entropy at 298.15 K (vibrations below 60 cm^-1 counted as 60): 383.4 J/(mol K)
Rotational constants (GHz): 5.072, 1.125, 1.067

O=C(Nc1cccnn1)c1ccccc1/C=N/O, C12H10N4O2

Harmonic vibrations (cm^-1): 23, 40, 50, 68, 89, 133, 144, 175, 210, 246, 260, 315, 349, 364, 386, 418, 422, 465, 514, 534, 542, 616, 641, 644, 649, 709, 727, 764, 773, 802, 831, 854, 883, 904, 911, 956, 956, 985, 1000, 1013, 1019, 1035, 1062, 1068, 1097, 1124, 1155, 1181, 1185, 1207, 1233, 1272, 1300, 1311, 1315, 1332, 1406, 1445, 1478, 1482, 1524, 1548, 1612, 1616, 1625, 1644, 1675, 1738, 3177, 3182, 3194, 3199, 3208, 3214, 3217, 3257, 3608, 3839
Zero-point energy: 5.712 eV
Entropy at 298.15 K (vibrations below 60 cm^-1 counted as 60): 521.8 J/(mol K)
Rotational constants (GHz): 0.757, 0.220, 0.177

O=C(Nc1cccnn1)c1ccccc1/C=N\O, C12H10N4O2

Harmonic vibrations (cm^-1): 36, 46, 54, 85, 94, 118, 162, 196, 210, 251, 279, 303, 354, 386, 397, 459, 484, 496, 519, 545, 600, 618, 642, 677, 706, 730, 764, 771, 794, 821, 832, 857, 871, 883, 900, 918, 946, 954, 980, 1009, 1018, 1035, 1059, 1066, 1108, 1123, 1156, 1179, 1185, 1210, 1219, 1276, 1312, 1320, 1328, 1330, 1379, 1408, 1477, 1480, 1520, 1578, 1615, 1622, 1627, 1648, 1700, 1738, 3170, 3184, 3194, 3197, 3204, 3213, 3213, 3252, 3472, 3811
Zero-point energy: 5.726 eV
Entropy at 298.15 K (vibrations below 60 cm^-1 counted as 60): 512.1 J/(mol K)
Rotational constants (GHz): 0.921, 0.265, 0.220

CC(=O)C[P@](C)n1cnc(F)n1, C6H9FN3OP

Harmonic vibrations (cm^-1): 38, 58, 60, 78, 112, 145, 162, 188, 237, 249, 306, 366, 382, 432, 460, 522, 574, 656, 711, 742, 751, 775, 791, 842, 892, 903, 916, 978, 1010, 1015, 1050, 1149, 1168, 1176, 1260, 1308, 1322, 1364, 1389, 1400, 1430, 1471, 1472, 1474, 1485, 1519, 1590, 1758, 3039, 3045, 3046, 3090, 3117, 3138, 3151, 3166, 3266
Zero-point energy: 4.227 eV
Entropy at 298.15 K (vibrations below 60 cm^-1 counted as 60): 476.3 J/(mol K)
Rotational constants (GHz): 1.801, 0.412, 0.381

C1CNCC[C@H]2COCC[C@H]2C1, C10H19NO

Harmonic vibrations (cm^-1): 113, 121, 145, 195, 207, 252, 313, 328, 356, 401, 411, 443, 484, 487, 515, 569, 621, 717, 762, 783, 822, 867, 876, 890, 933, 960, 976, 990, 1019, 1047, 1063, 1075, 1089, 1092, 1129, 1152, 1161, 1176, 1193, 1215, 1221, 1250, 1267, 1273, 1294, 1314, 1327, 1335, 1343, 1357, 1375, 1383, 1387, 1393, 1397, 1405, 1418, 1428, 1433, 1477, 1481, 1484, 1486, 1500, 1502, 1511, 1512, 1513, 2958, 2967, 2978, 2981, 3011, 3019, 3024, 3027, 3043, 3053, 3062, 3068, 3073, 3076, 3077, 3092, 3096, 3106, 3576
Zero-point energy: 7.830 eV
Entropy at 298.15 K (vibrations below 60 cm^-1 counted as 60): 415.9 J/(mol K)
Rotational constants (GHz): 1.647, 0.698, 0.549